**Computed geometry (gas phase, Å, at the energy minimum)**

27
C14H11NO
C 0.416 -1.115 1.354
H -0.609 -1.977 4.211
C 2.341 -2.996 1.910
C -1.412 2.233 -0.562
N -0.403 -0.137 0.856
C -0.592 1.224 -2.586
H -1.177 2.175 -4.411
C 1.146 -0.530 -0.713
O -0.672 -1.444 3.416
C 0.354 -1.781 2.576
C 0.026 0.207 -0.410
H -2.640 3.970 -0.810
H -1.456 2.276 0.518
C -0.667 1.231 -1.190
H -2.498 3.940 -3.282
H 1.727 -0.441 -1.615
H 3.087 -3.737 2.159
C -2.070 3.201 -1.312
H 1.304 -3.255 3.792
H -1.269 0.146 1.275
H -0.037 0.440 -3.082
C 1.324 -2.724 2.849
C -1.242 2.197 -3.332
C -1.987 3.188 -2.699
H 3.189 -2.565 -0.011
C 2.403 -2.342 0.696
C 1.417 -1.384 0.403
SMILES: Oc1cccc2cc(-c3ccccc3)[nH]c12

30
C15H13NO
N 0.674 -0.115 -0.586
H 0.672 2.113 -4.626
C 1.265 2.048 -0.800
C -2.767 -1.368 2.081
C 0.940 -0.559 1.854
H 1.074 0.047 2.750
C 1.287 3.231 -2.880
H -1.529 -4.520 2.038
H -3.685 -3.310 2.161
H 0.274 -1.013 -0.789
C -1.547 -3.439 2.030
C 0.595 0.910 -2.865
H -1.585 0.421 1.973
H 0.590 -3.259 1.901
C -1.575 -0.662 1.999
C 1.365 1.665 0.579
C -2.757 -2.761 2.098
C -0.353 -1.335 1.939
C 0.995 0.350 0.670
O 0.155 -0.256 -3.430
H 1.857 4.122 -1.014
H 1.466 4.130 -3.452
H -3.706 -0.834 2.130
H 0.033 -0.115 -4.371
C 0.833 2.081 -3.556
C -0.352 -2.727 1.950
C 1.506 3.232 -1.516
H 1.683 2.281 1.404
C 0.819 0.906 -1.490
H 1.775 -1.263 1.818
SMILES: Oc1cccc2cc(Cc3ccccc3)[nH]c12

17
C8H6ClNO
C -0.408 -0.867 1.848
H 0.839 0.264 3.179
C 0.218 0.758 -2.351
C 0.532 0.139 2.151
C 1.062 0.956 1.173
C 0.961 1.398 -1.402
C 0.643 0.766 -0.154
Cl 0.138 1.031 -4.032
H -1.173 -0.839 -2.283
H 1.782 1.722 1.422
O -1.733 -2.009 0.150
H 1.643 2.210 -1.580
C -0.296 -0.241 -0.440
H -0.803 -1.492 2.639
C -0.830 -1.064 0.549
H -2.028 -2.501 0.920
N -0.547 -0.231 -1.790
SMILES: Oc1cccc2cc(Cl)[nH]c12

18
C8H7NS2
C -1.382 -0.677 -0.514
C 1.615 1.319 -0.701
C 0.559 0.042 0.822
C -1.810 -1.412 0.579
C -1.076 -1.428 1.778
H 0.649 -0.725 2.841
S -2.259 -0.680 -2.053
H 2.495 1.109 1.278
H 0.170 0.993 -2.227
C 1.702 0.871 0.591
H -2.728 -1.978 0.499
N 0.465 0.823 -1.282
H 3.317 1.494 -2.283
H -2.848 0.514 -1.906
C 0.096 -0.707 1.913
C -0.188 0.037 -0.377
S 2.667 2.419 -1.563
H -1.443 -2.014 2.607
SMILES: Sc1cc2cccc(S)c2[nH]1

30
C14H15N
C -0.441 -0.530 -3.030
C 0.307 0.928 1.630
H -0.053 1.373 3.683
H 1.182 0.370 -1.017
H 3.401 1.707 3.025
H -0.037 0.293 -3.606
H 2.456 -0.777 1.430
C 2.798 0.248 1.458
H 1.954 2.248 1.089
C -0.491 1.016 2.761
H -2.432 0.742 3.644
H 0.855 -1.964 -4.146
H 2.205 0.451 3.582
C -0.764 -0.218 -1.628
C 0.099 -1.900 -3.379
H -3.500 -0.074 1.571
H -2.111 -1.962 -3.248
C -0.319 0.462 0.470
H 3.666 0.463 0.852
C -1.292 -1.508 -3.783
N 0.212 0.271 -0.782
C -1.851 0.657 2.736
C -2.453 0.200 1.578
C -1.937 -0.331 -0.931
H 0.200 -2.603 -2.566
H -1.481 -1.305 -4.826
C -1.679 0.095 0.415
H -2.876 -0.662 -1.338
C 2.641 0.991 2.756
C 1.741 1.317 1.602
SMILES: c1cc(C2CC2)c2[nH]c(C3CC3)cc2c1